# Conformers (calculated, isolated molecules, atoms numbered as in the SMILES, hydrogens last, ±0.1 kcal/mol)

## C[C@](N)(O)[SiH3]

conformer	shape	ΔE (kcal/mol)
1	C1-C2-N3-H9 -171°; C1-C2-O4-H11 52°	0.00
2	C1-C2-N3-H9 48°; C1-C2-O4-H11 73°	0.45
3	C1-C2-N3-H9 57°; C1-C2-O4-H11 -61°	4.37

## c1cnc(SCc2cnc3c(n2)OC3)cn1

conformer	shape	ΔE (kcal/mol)
1	N3-C4-S5-C6 -8°; C4-S5-C6-C7 -83°; S5-C6-C7-C8 108°	0.00
2	N3-C4-S5-C6 -11°; C4-S5-C6-C7 -80°; S5-C6-C7-C8 110°	0.02
3	N3-C4-S5-C6 2°; C4-S5-C6-C7 -179°; S5-C6-C7-C8 -97°	1.58

## C=C[C@H](O/C=C/c1cccs1)OC(F)(F)F

conformer	shape	ΔE (kcal/mol)
1	C1-C2-C3-O4 -16°; C2-C3-O4-C5 -65°; C3-O4-C5-C6 -178°; C5-C6-C7-C8 -174°; C2-C3-O12-C13 -153°	0.00
2	C1-C2-C3-O4 -128°; C2-C3-O4-C5 171°; C3-O4-C5-C6 -167°; C5-C6-C7-C8 -173°; C2-C3-O12-C13 -106°	0.10
3	C1-C2-C3-O4 -8°; C2-C3-O4-C5 169°; C3-O4-C5-C6 165°; C5-C6-C7-C8 178°; C2-C3-O12-C13 -109°	0.28
4	C1-C2-C3-O4 -124°; C2-C3-O4-C5 164°; C3-O4-C5-C6 7°; C5-C6-C7-C8 -175°; C2-C3-O12-C13 -88°	0.51
5	C1-C2-C3-O4 -113°; C2-C3-O4-C5 -59°; C3-O4-C5-C6 160°; C5-C6-C7-C8 -179°; C2-C3-O12-C13 -152°	0.63

## C=C[C@H](O/C=C\c1cccs1)OC(F)(F)F

conformer	shape	ΔE (kcal/mol)
1	C1-C2-C3-O4 126°; C2-C3-O4-C5 166°; C3-O4-C5-C6 176°; C5-C6-C7-C8 179°; C2-C3-O12-C13 -112°	0.00
2	C1-C2-C3-O4 135°; C2-C3-O4-C5 -57°; C3-O4-C5-C6 178°; C5-C6-C7-C8 4°; C2-C3-O12-C13 -150°	0.23
3	C1-C2-C3-O4 -127°; C2-C3-O4-C5 171°; C3-O4-C5-C6 -179°; C5-C6-C7-C8 3°; C2-C3-O12-C13 -107°	0.52
4	C1-C2-C3-O4 -126°; C2-C3-O4-C5 172°; C3-O4-C5-C6 -174°; C5-C6-C7-C8 1°; C2-C3-O12-C13 -107°	0.54
5	C1-C2-C3-O4 -13°; C2-C3-O4-C5 163°; C3-O4-C5-C6 167°; C5-C6-C7-C8 -3°; C2-C3-O12-C13 -111°	0.62

## C#Cc1cc(F)c(OCNC(C)=O)o1

conformer	shape	ΔE (kcal/mol)
1	C5-C7-O8-C9 -136°; C7-O8-C9-N10 -83°; O8-C9-N10-C11 -91°; C9-N10-C11-C12 171°	0.00
2	C5-C7-O8-C9 -135°; C7-O8-C9-N10 -82°; O8-C9-N10-C11 -91°; C9-N10-C11-C12 174°	0.05
3	C5-C7-O8-C9 123°; C7-O8-C9-N10 -51°; O8-C9-N10-C11 -70°; C9-N10-C11-C12 -11°	0.89
4	C5-C7-O8-C9 -2°; C7-O8-C9-N10 -69°; O8-C9-N10-C11 -74°; C9-N10-C11-C12 -10°	1.05
5	C5-C7-O8-C9 0°; C7-O8-C9-N10 -180°; O8-C9-N10-C11 -76°; C9-N10-C11-C12 -13°	2.71

## Cc1conc1CC[C@H]1CCC[C@H]2NCCC[C@@H]2CC1

conformer	shape	ΔE (kcal/mol)
1	N5-C6-C7-C8 41°; C6-C7-C8-C9 60°; C7-C8-C9-C10 55°; C12 on C13 equatorial; C19 on C18 equatorial	0.00
2	N5-C6-C7-C8 -99°; C6-C7-C8-C9 -172°; C7-C8-C9-C10 172°; C12 on C13 equatorial; C19 on C18 equatorial	0.03
3	N5-C6-C7-C8 -58°; C6-C7-C8-C9 -79°; C7-C8-C9-C10 66°; C12 on C13 equatorial; C19 on C18 equatorial	0.65
4	N5-C6-C7-C8 -63°; C6-C7-C8-C9 -57°; C7-C8-C9-C10 164°; C12 on C13 equatorial; C19 on C18 equatorial	1.01
5	N5-C6-C7-C8 43°; C6-C7-C8-C9 82°; C7-C8-C9-C10 172°; C12 on C13 equatorial; C19 on C18 equatorial	1.12